# Effects of one substituent, computed (isolated molecules, 298.15 K, ±0.5 kcal/mol)

## Bond dissociation enthalpy

| substituent | molecule | product | bond dissociation enthalpy (kcal/mol) |
| --- | --- | --- | --- |
| dimethylamino | CC(C)c1cnc(N(C)C)cn1 | CC(C)c1cnc(N(C)C)[c]n1 + [H] | 103.4 |
| benzyl | CC(C)c1cnc(Cc2ccccc2)cn1 | CC(C)c1cnc(Cc2ccccc2)[c]n1 + [H] | 106.4 |
| cyclopropyl | CC(C)c1cnc(C2CC2)cn1 | CC(C)c1cnc(C2CC2)[c]n1 + [H] | 106.5 |
| hydroxy | CC(C)c1cnc(O)cn1 | CC(C)c1cnc(O)[c]n1 + [H] | 107.4 |
| cyano | CC(C)c1cnc(C#N)cn1 | CC(C)c1cnc(C#N)[c]n1 + [H] | 108.1 |
| methoxycarbonyl | COC(=O)c1cnc(C(C)C)cn1 | COC(=O)c1[c]nc(C(C)C)cn1 + [H] | 108.6 |
| formyl | CC(C)c1cnc(C=O)cn1 | CC(C)c1cnc(C=O)[c]n1 + [H] | 108.6 |
| carbamoyl | CC(C)c1cnc(C(N)=O)cn1 | CC(C)c1cnc(C(N)=O)[c]n1 + [H] | 109.3 |

| substituent | molecule | product | bond dissociation enthalpy (kcal/mol) |
| --- | --- | --- | --- |
| vinyl | C=CC(O)(CC(F)(F)F)OC | C=C[C](CC(F)(F)F)OC + [OH] | 83.5 |
| 4-aminophenyl | COC(O)(CC(F)(F)F)c1ccc(N)cc1 | CO[C](CC(F)(F)F)c1ccc(N)cc1 + [OH] | 90.1 |
| 4-methylphenyl | COC(O)(CC(F)(F)F)c1ccc(C)cc1 | CO[C](CC(F)(F)F)c1ccc(C)cc1 + [OH] | 90.9 |
| methylthio | COC(O)(CC(F)(F)F)SC | CO[C](CC(F)(F)F)SC + [OH] | 93.6 |
| H | COC(O)CC(F)(F)F | CO[CH]CC(F)(F)F + [OH] | 97.4 |
| ethyl | CCC(O)(CC(F)(F)F)OC | CC[C](CC(F)(F)F)OC + [OH] | 98.4 |

## Deprotonation enthalpy

| substituent | molecule | product | deprotonation enthalpy (kcal/mol) |
| --- | --- | --- | --- |
| nitro | N#CCC(=O)OC[N+](=O)[O-] | N#CCC(=O)O[CH-][N+](=O)[O-] | 338.4 |
| carboxy | N#CCC(=O)OCC(=O)O | N#CCC(=O)O[CH-]C(=O)O | 348.8 |
| formyl | N#CCC(=O)OCC=O | N#CCC(=O)O[CH-]C=O | 349.4 |
| methylsulfonyl | CS(=O)(=O)COC(=O)CC#N | CS(=O)(=O)[CH-]OC(=O)CC#N | 350.2 |
| acetyl | CC(=O)COC(=O)CC#N | CC(=O)[CH-]OC(=O)CC#N | 352.1 |
| methoxycarbonyl | COC(=O)COC(=O)CC#N | COC(=O)[CH-]OC(=O)CC#N | 352.2 |
| cyano | N#CCOC(=O)CC#N | N#C[CH-]OC(=O)CC#N | 354.8 |
| carbamoyl | N#CCC(=O)OCC(N)=O | N#CCC(=O)O[CH-]C(N)=O | 358.4 |